## Conformers (computed, isolated molecules, atoms numbered as in the SMILES, hydrogens last, ±0.4 kJ/mol)

### CN[C@H]1C[C@@H](C#N)Nc2cnccc21

{"conformer": "1", "shape": "C1-N2-C3-C4 58°", "delta_e_kj_per_mol": 0.0}
{"conformer": "2", "shape": "C1-N2-C3-C4 169°", "delta_e_kj_per_mol": 2.8}
{"conformer": "3", "shape": "C1-N2-C3-C4 62°", "delta_e_kj_per_mol": 3.9}
{"conformer": "4", "shape": "C1-N2-C3-C4 81°", "delta_e_kj_per_mol": 5.0}
{"conformer": "5", "shape": "C1-N2-C3-C4 -57°", "delta_e_kj_per_mol": 5.8}

### C=C[C@H](CC)OC/C=C/C#CC

{"conformer": "1", "shape": "C1-C2-C3-C4 -119°; C2-C3-C4-C5 177°; C2-C3-O6-C7 -72°; C3-O6-C7-C8 179°; O6-C7-C8-C9 -1°", "delta_e_kj_per_mol": 0.0}
{"conformer": "2", "shape": "C1-C2-C3-C4 -120°; C2-C3-C4-C5 177°; C2-C3-O6-C7 -69°; C3-O6-C7-C8 -82°; O6-C7-C8-C9 -9°", "delta_e_kj_per_mol": 0.4}
{"conformer": "3", "shape": "C1-C2-C3-C4 -120°; C2-C3-C4-C5 64°; C2-C3-O6-C7 -71°; C3-O6-C7-C8 178°; O6-C7-C8-C9 -2°", "delta_e_kj_per_mol": 0.9}
{"conformer": "4", "shape": "C1-C2-C3-C4 -121°; C2-C3-C4-C5 63°; C2-C3-O6-C7 -74°; C3-O6-C7-C8 -82°; O6-C7-C8-C9 -8°", "delta_e_kj_per_mol": 1.2}
{"conformer": "5", "shape": "C1-C2-C3-C4 -120°; C2-C3-C4-C5 64°; C2-C3-O6-C7 -71°; C3-O6-C7-C8 176°; O6-C7-C8-C9 124°", "delta_e_kj_per_mol": 3.0}

### c1csc(Cc2cccc3ccccc23)c1

{"conformer": "1", "shape": "S3-C4-C5-C6 -153°; C4-C5-C6-C7 -108°", "delta_e_kj_per_mol": 0.0}
{"conformer": "2", "shape": "S3-C4-C5-C6 40°; C4-C5-C6-C7 -110°", "delta_e_kj_per_mol": 0.2}
{"conformer": "3", "shape": "S3-C4-C5-C6 -85°; C4-C5-C6-C7 -3°", "delta_e_kj_per_mol": 2.9}
{"conformer": "4", "shape": "S3-C4-C5-C6 58°; C4-C5-C6-C7 90°", "delta_e_kj_per_mol": 4.6}

### C=C(CO/C=C/CC)c1cccs1

{"conformer": "1", "shape": "C1-C2-C3-O4 -115°; C2-C3-O4-C5 -178°; C3-O4-C5-C6 0°; C5-C6-C7-C8 -117°; C1-C2-C9-C10 179°", "delta_e_kj_per_mol": 0.0}
{"conformer": "2", "shape": "C1-C2-C3-O4 2°; C2-C3-O4-C5 180°; C3-O4-C5-C6 0°; C5-C6-C7-C8 118°; C1-C2-C9-C10 29°", "delta_e_kj_per_mol": 3.0}
{"conformer": "3", "shape": "C1-C2-C3-O4 -2°; C2-C3-O4-C5 180°; C3-O4-C5-C6 1°; C5-C6-C7-C8 0°; C1-C2-C9-C10 -29°", "delta_e_kj_per_mol": 5.6}
{"conformer": "4", "shape": "C1-C2-C3-O4 -139°; C2-C3-O4-C5 70°; C3-O4-C5-C6 4°; C5-C6-C7-C8 118°; C1-C2-C9-C10 28°", "delta_e_kj_per_mol": 6.8}
{"conformer": "5", "shape": "C1-C2-C3-O4 120°; C2-C3-O4-C5 175°; C3-O4-C5-C6 2°; C5-C6-C7-C8 -2°; C1-C2-C9-C10 -28°", "delta_e_kj_per_mol": 7.3}

### C=C(CO/C=C\CC)c1cccs1

{"conformer": "1", "shape": "C1-C2-C3-O4 -124°; C2-C3-O4-C5 64°; C3-O4-C5-C6 179°; C5-C6-C7-C8 -117°; C1-C2-C9-C10 178°", "delta_e_kj_per_mol": 0.0}
{"conformer": "2", "shape": "C1-C2-C3-O4 0°; C2-C3-O4-C5 178°; C3-O4-C5-C6 173°; C5-C6-C7-C8 118°; C1-C2-C9-C10 170°", "delta_e_kj_per_mol": 4.2}
{"conformer": "3", "shape": "C1-C2-C3-O4 -3°; C2-C3-O4-C5 -80°; C3-O4-C5-C6 173°; C5-C6-C7-C8 -120°; C1-C2-C9-C10 -1°", "delta_e_kj_per_mol": 5.8}
{"conformer": "4", "shape": "C1-C2-C3-O4 -3°; C2-C3-O4-C5 179°; C3-O4-C5-C6 171°; C5-C6-C7-C8 118°; C1-C2-C9-C10 -30°", "delta_e_kj_per_mol": 6.9}
{"conformer": "5", "shape": "C1-C2-C3-O4 -121°; C2-C3-O4-C5 -171°; C3-O4-C5-C6 156°; C5-C6-C7-C8 108°; C1-C2-C9-C10 24°", "delta_e_kj_per_mol": 8.0}

### Cc1ccc(/C=C\Cc2ccc(C#N)cc2)cc1

{"conformer": "1", "shape": "C4-C5-C6-C7 -144°; C6-C7-C8-C9 -107°; C7-C8-C9-C10 -155°", "delta_e_kj_per_mol": 0.0}
{"conformer": "2", "shape": "C4-C5-C6-C7 -137°; C6-C7-C8-C9 124°; C7-C8-C9-C10 -65°", "delta_e_kj_per_mol": 1.9}
{"conformer": "3", "shape": "C4-C5-C6-C7 135°; C6-C7-C8-C9 -121°; C7-C8-C9-C10 -112°", "delta_e_kj_per_mol": 2.1}
{"conformer": "4", "shape": "C4-C5-C6-C7 -144°; C6-C7-C8-C9 135°; C7-C8-C9-C10 -68°", "delta_e_kj_per_mol": 2.1}
{"conformer": "5", "shape": "C4-C5-C6-C7 49°; C6-C7-C8-C9 115°; C7-C8-C9-C10 -69°", "delta_e_kj_per_mol": 2.3}